Deprotonation enthalpies of CC(=O)OC(=O)Cc1ccccc1, calculated (gas phase, 298.15 K, machine-learned potential, ±0.6 kcal/mol)

ion formed: atom; deprotonation enthalpy (kcal/mol)
CC(=O)OC(=O)[CH-]c1ccccc1: C; 338.8
[CH2-]C(=O)OC(=O)Cc1ccccc1: C; 352.7